**Reaction enthalpies from bond strengths, calculated (gas phase, 298.15 K, bond dissociation enthalpies in kcal/mol, ±0.4 kcal/mol)**

CO[SiH2]CF + ClCl (chlorine) → CO[SiH2]C(F)Cl + Cl (hydrogen chloride)
Broken: C-H in CO[SiH2]CF 94.4, Cl-Cl in ClCl (chlorine) 57.8
Formed: C-Cl in CO[SiH2]C(F)Cl 79.7, H-Cl in Cl (hydrogen chloride) 103.0
ΔH = 152.2 - 182.7 = -30.5 kcal/mol